## Geometry and vibrations, computed (gas phase, Å, at the energy minimum)

### CCc1cc(CN)cc(CO)c1, C10H15NO

27
C10H15NO
H 0.505 -1.897 1.653
C 3.331 -0.109 0.776
H -1.840 2.735 -0.952
C -1.776 -2.651 0.384
C -0.843 0.868 -0.691
O -3.158 -2.475 0.666
C -1.033 -1.347 0.267
C 0.331 1.068 0.037
H -3.226 -1.902 1.433
H 2.112 -0.299 2.542
C -1.386 1.962 -1.576
N -0.314 2.595 -2.343
C 2.123 0.289 1.622
H 0.857 2.009 -0.068
H -1.299 -3.277 1.143
C -1.513 -0.343 -0.576
H 3.270 -1.158 0.490
H 3.369 0.484 -0.137
C 0.831 0.082 0.881
H -0.684 3.351 -2.903
H -2.425 -0.514 -1.136
C 0.132 -1.124 0.990
H 0.094 1.926 -2.982
H 4.261 0.044 1.322
H -2.186 1.542 -2.195
H 2.211 1.336 1.914
H -1.746 -3.193 -0.560

Harmonic vibrations (cm^-1): 26, 29, 39, 98, 148, 166, 204, 218, 265, 273, 295, 311, 337, 406, 466, 508, 524, 552, 633, 690, 724, 793, 848, 885, 905, 920, 929, 950, 988, 1000, 1018, 1028, 1071, 1079, 1093, 1097, 1174, 1187, 1188, 1207, 1266, 1294, 1316, 1326, 1341, 1364, 1371, 1411, 1420, 1432, 1490, 1492, 1497, 1504, 1515, 1516, 1517, 1650, 1653, 1660, 2998, 3023, 3037, 3042, 3055, 3083, 3090, 3117, 3119, 3153, 3171, 3178, 3502, 3592, 3832
Zero-point energy: 147.7 kcal/mol
Entropy at 298.15 K (vibrations below 60 cm^-1 counted as 60): 471.2 J/(mol K)
Rotational constants (GHz): 0.922, 0.726, 0.432

### CCC[C@H](CS)N(C)C, C7H17NS

26
C7H17NS
H -1.748 1.804 -1.946
H 0.356 2.220 0.954
N -0.131 1.188 -0.800
H 2.919 -0.192 -0.290
H 0.560 -0.194 1.578
C 0.795 0.082 -0.554
H -1.020 2.853 0.059
C -0.954 -2.525 1.787
H 1.306 -1.534 0.742
H 1.645 2.190 -2.066
S 2.773 1.478 -1.942
H -0.878 -2.010 2.746
C 0.501 -0.798 0.667
H -0.913 0.374 -2.551
C 2.219 0.628 -0.444
C -1.263 0.873 -1.649
C -0.829 -1.539 0.633
H -1.210 1.393 1.039
H -1.908 -3.049 1.764
H -1.656 -0.829 0.675
H 0.760 -0.548 -1.447
H -0.925 -2.069 -0.318
H -2.021 0.239 -1.172
C -0.523 1.937 0.375
H 2.306 1.298 0.412
H -0.160 -3.270 1.749

Harmonic vibrations (cm^-1): 68, 75, 119, 121, 136, 210, 221, 250, 254, 268, 298, 306, 315, 369, 424, 509, 563, 714, 745, 773, 822, 892, 917, 984, 998, 1047, 1064, 1077, 1100, 1119, 1126, 1151, 1185, 1190, 1246, 1268, 1298, 1312, 1326, 1342, 1356, 1404, 1417, 1417, 1445, 1471, 1478, 1489, 1492, 1501, 1504, 1508, 1514, 1518, 1529, 2683, 2958, 2976, 3015, 3033, 3035, 3039, 3054, 3058, 3065, 3071, 3082, 3109, 3110, 3116, 3116, 3118
Zero-point energy: 147.1 kcal/mol
Entropy at 298.15 K (vibrations below 60 cm^-1 counted as 60): 448.1 J/(mol K)
Rotational constants (GHz): 1.941, 0.735, 0.619

### Nc1ncnc(O)c1/C(=N/O)S(N)(=O)=O, C5H7N5O4S

22
C5H7N5O4S
C -0.390 0.012 -0.516
C -1.165 -1.113 -0.261
O -1.255 -1.589 0.998
H -2.327 -1.811 -3.175
N -1.152 -0.181 -2.793
N 0.174 1.599 -2.255
O 1.298 2.620 1.384
C -1.790 -1.270 -2.408
C -0.465 0.484 -1.847
H 1.983 1.999 1.706
H 0.423 2.293 -1.573
N 0.457 1.943 0.551
H 0.731 0.087 3.482
O 1.736 -1.606 0.772
N 0.792 -0.709 2.864
S 1.562 -0.390 1.476
C 0.468 0.656 0.493
O 2.683 0.434 1.836
H -0.015 1.886 -3.198
H -0.084 -1.191 2.710
H -1.798 -2.384 0.930
N -1.864 -1.769 -1.175

Harmonic vibrations (cm^-1): 46, 70, 84, 144, 156, 207, 227, 261, 277, 306, 321, 362, 403, 417, 434, 460, 474, 494, 525, 527, 565, 573, 578, 611, 619, 645, 695, 708, 738, 818, 848, 899, 955, 1004, 1028, 1072, 1104, 1108, 1189, 1226, 1268, 1324, 1362, 1384, 1411, 1485, 1497, 1538, 1578, 1590, 1605, 1643, 1678, 3195, 3466, 3520, 3589, 3640, 3722, 3762
Zero-point energy: 96.4 kcal/mol
Entropy at 298.15 K (vibrations below 60 cm^-1 counted as 60): 476.5 J/(mol K)
Rotational constants (GHz): 0.917, 0.478, 0.366